Conformers, computed (gas phase, atoms numbered as in the SMILES, hydrogens last, machine-learned potential, ±0.4 kJ/mol):

COc1c[nH]c(NC(=O)c2nnn([C@@H](O)S(C)(=O)=O)n2)n1

conformer  shape                                                                                                                                                          ΔE (kJ/mol)
1          C1-O2-C3-C4 179°; N5-C6-N7-C8 0°; C6-N7-C8-O9 0°; N7-C8-C10-N11 0°; N12-N13-C14-O15 138°; hydrogen bond N5-H···O9 2.08 Å; hydrogen bond O15-H···O18 2.15 Å     0.00
2          C1-O2-C3-C4 0°; N5-C6-N7-C8 0°; C6-N7-C8-O9 0°; N7-C8-C10-N11 5°; N12-N13-C14-O15 -40°; hydrogen bond N5-H···O9 2.08 Å; hydrogen bond O15-H···O18 2.15 Å       3.27
3          C1-O2-C3-C4 178°; N5-C6-N7-C8 1°; C6-N7-C8-O9 -1°; N7-C8-C10-N11 179°; N12-N13-C14-O15 128°; hydrogen bond N5-H···O9 2.08 Å; hydrogen bond O15-H···O18 2.26 Å  4.81
4          C1-O2-C3-C4 180°; N5-C6-N7-C8 0°; C6-N7-C8-O9 0°; N7-C8-C10-N11 -176°; N12-N13-C14-O15 142°; hydrogen bond N5-H···O9 2.08 Å; hydrogen bond O15-H···O18 2.15 Å  4.97
5          C1-O2-C3-C4 178°; N5-C6-N7-C8 0°; C6-N7-C8-O9 0°; N7-C8-C10-N11 -175°; N12-N13-C14-O15 122°; hydrogen bond N5-H···O9 2.09 Å                                    10.38

C[Si](C)(C)C/C=C/CCl

conformer  shape                                                      ΔE (kJ/mol)
1          C1-Si2-C5-C6 -62°; Si2-C5-C6-C7 101°; C6-C7-C8-Cl9 112°    0.00
2          C1-Si2-C5-C6 -175°; Si2-C5-C6-C7 -104°; C6-C7-C8-Cl9 116°  1.74
3          C1-Si2-C5-C6 -64°; Si2-C5-C6-C7 105°; C6-C7-C8-Cl9 3°      5.51
4          C1-Si2-C5-C6 -179°; Si2-C5-C6-C7 -4°; C6-C7-C8-Cl9 -118°   12.11
5          C1-Si2-C5-C6 -62°; Si2-C5-C6-C7 0°; C6-C7-C8-Cl9 0°        17.36

C[Si](C)(C)C/C=C\CCl

conformer  shape                                                     ΔE (kJ/mol)
1          C1-Si2-C5-C6 -69°; Si2-C5-C6-C7 98°; C6-C7-C8-Cl9 -122°   0.00
2          C1-Si2-C5-C6 -55°; Si2-C5-C6-C7 -105°; C6-C7-C8-Cl9 115°  0.15
3          C1-Si2-C5-C6 175°; Si2-C5-C6-C7 96°; C6-C7-C8-Cl9 110°    0.33